**Calculated geometry and vibrations of Cl[C@H]1CC[C@H]1[C@@H]1CO1, C6H9ClO (isolated molecules, Å, at the energy minimum)**

17
Cl[C@H]1CC[C@H]1[C@@H]1CO1 C6H9ClO
Cl 0.6378 -0.6783 -2.5162
C -0.0319 -1.2087 -0.9543
C 0.9261 -1.3265 0.2349
C -0.2198 -0.7814 1.1209
C -0.9068 -0.2237 -0.1466
C -0.6346 1.2256 -0.4291
C 0.4364 1.9981 0.1947
O -0.9179 2.1357 0.6368
H -0.5597 -2.1374 -1.1489
H 1.3254 -2.3139 0.4492
H 1.7430 -0.6143 0.1448
H -0.8051 -1.5802 1.5696
H 0.0328 -0.0557 1.8894
H -1.9794 -0.3950 -0.2298
H -0.9835 1.5684 -1.3969
H 1.1009 1.5295 0.9086
H 0.8361 2.8578 -0.3270

Vibrational wavenumbers, cm⁻¹: 78, 141, 156, 268, 296, 354, 450, 518, 625, 743, 784, 858, 873, 917, 923, 950, 978, 1022, 1077, 1098, 1111, 1130, 1165, 1178, 1202, 1244, 1261, 1270, 1275, 1301, 1310, 1383, 1446, 1490, 1510, 1540, 3078, 3085, 3088, 3118, 3118, 3138, 3141, 3152, 3210
Zero-point energy: 371 kJ/mol
Entropy at 298.15 K (vibrations below 60 cm^-1 counted as 60): 362.9 J/(mol K)
Rotational constants (GHz): 2.637, 1.351, 1.065